# Bonds broken and formed, calculated (isolated molecules, 298.15 K, bond dissociation enthalpies in kJ/mol, ±2 kJ/mol)

COCNC(=O)CN + hydrogen peroxide (OO) → NCO + COCNC(=O)O: ΔH -290.6 kJ/mol
  broken: C-C in COCNC(=O)CN 344.6, O-O in hydrogen peroxide (OO) 209.5
  formed: C-O in NCO 386.6, C-O in COCNC(=O)O 458.1